Bonds broken and formed, computed (gas phase, 298.15 K, bond dissociation enthalpies in kJ/mol, from a machine-learned potential, ±2 kJ/mol)

CC(=O)Oc1ccc(CC#N)s1 + CCl (chloromethane) → Cc1ccc(CC#N)s1 + CC(=O)OCl; broken C-O in CC(=O)Oc1ccc(CC#N)s1 417.2, C-Cl in CCl (chloromethane) 349.7; formed C-C in Cc1ccc(CC#N)s1 452.6, O-Cl in CC(=O)OCl 196.7; ΔH 766.9 - 649.3 = 117.6 kJ/mol

CSc1nccc(N)n1 + ClCl (chlorine) → Cl (hydrogen chloride) + CSc1ncc(Cl)c(N)n1; broken H-C in CSc1nccc(N)n1 480.6, Cl-Cl in ClCl (chlorine) 242.0; formed H-Cl in Cl (hydrogen chloride) 431.1, C-Cl in CSc1ncc(Cl)c(N)n1 412.1; ΔH 722.6 - 843.2 = -120.6 kJ/mol